Bond lengths and angles, calculated (gas phase, atoms numbered as in the SMILES, hydrogens last):

CC(=O)[C@H]1CC[C@]2(/C=N/O)NCCC[C@H]2C1:

bond,length (Å)
C1-C2,1.507
C2=O3,1.212
C2-C4,1.517
C4-C5,1.537
C5-C6,1.525
C6-C7,1.532
C7-C8,1.521
C8=N9,1.272
N9-O10,1.404
C7-N11,1.461
N11-C12,1.464
C12-C13,1.520
C13-C14,1.525
C14-C15,1.523
C15-C16,1.524
C16-C4,1.525
C15-C7,1.537

angle,value (degrees)
C1-C2-O3,121.8
C1-C2-C4,116.6
O3-C2-C4,121.6
C2-C4-C5,108.7
C2-C4-C16,112.0
C5-C4-C16,110.8
C4-C5-C6,110.9
C5-C6-C7,112.1
C6-C7-C8,108.3
C6-C7-N11,108.3
C6-C7-C15,108.6
C8-C7-N11,112.8
C8-C7-C15,111.0
N11-C7-C15,107.9

CC(=O)[C@H]1CC[C@@]2(/C=N/O)NCCC[C@@H]2C1:

bond,length (Å)
C1-C2,1.511
C2=O3,1.212
C2-C4,1.523
C4-C5,1.527
C5-C6,1.527
C6-C7,1.530
C7-C8,1.513
C8=N9,1.272
N9-O10,1.409
C7-N11,1.468
N11-C12,1.463
C12-C13,1.520
C13-C14,1.526
C14-C15,1.526
C15-C16,1.525
C16-C4,1.535
C15-C7,1.536

angle,value (degrees)
C1-C2-O3,120.7
C1-C2-C4,117.3
O3-C2-C4,122.0
C2-C4-C5,111.8
C2-C4-C16,112.2
C5-C4-C16,111.0
C4-C5-C6,111.9
C5-C6-C7,112.0
C6-C7-C8,107.4
C6-C7-N11,108.5
C6-C7-C15,108.4
C8-C7-N11,108.8
C8-C7-C15,116.2
N11-C7-C15,107.3

CC(=O)[C@H]1CC[C@]2(F)CCC[C@]2(C(C)C)[C@@H]1C[C@H]1CCC[C@H](Cl)C1:

bond,length (Å)
C1-C2,1.508
C2=O3,1.213
C2-C4,1.517
C4-C5,1.556
C5-C6,1.528
C6-C7,1.511
C7-F8,1.408
C7-C9,1.524
C9-C10,1.521
C10-C11,1.527
C11-C12,1.557
C12-C13,1.559
C13-C14,1.532
C13-C15,1.529
C12-C16,1.567
C16-C17,1.542
C17-C18,1.530
C18-C19,1.531
C19-C20,1.524
C20-C21,1.523
C21-C22,1.518
C22-Cl23,1.809
C22-C24,1.521
C16-C4,1.539
C24-C18,1.528
C12-C7,1.576

angle,value (degrees)
C1-C2-O3,121.5
C1-C2-C4,115.9
O3-C2-C4,122.4
C2-C4-C5,105.1
C2-C4-C16,115.7
C5-C4-C16,109.6
C4-C5-C6,112.3
C5-C6-C7,112.1
C6-C7-F8,105.6
C6-C7-C9,114.2
C6-C7-C12,114.3
F8-C7-C9,105.8
F8-C7-C12,110.3
C9-C7-C12,106.3

CC(=O)[C@H]1CC[C@]23[C@H](C1)C[C@@]2(N(C)C)S[C@H]3[Si](C)(C)C:

bond,length (Å)
C1-C2,1.510
C2=O3,1.212
C2-C4,1.520
C4-C5,1.547
C5-C6,1.526
C6-C7,1.515
C7-C8,1.566
C8-C9,1.517
C8-C10,1.547
C10-C11,1.530
C11-N12,1.416
N12-C13,1.455
N12-C14,1.454
C11-S15,1.911
S15-C16,1.851
C16-Si17,1.884
Si17-C18,1.868
Si17-C19,1.868
Si17-C20,1.872
C9-C4,1.535
C11-C7,1.567
C16-C7,1.531

angle,value (degrees)
C1-C2-O3,121.0
C1-C2-C4,116.3
O3-C2-C4,122.7
C2-C4-C5,109.5
C2-C4-C9,113.0
C5-C4-C9,113.5
C4-C5-C6,111.6
C5-C6-C7,111.1
C6-C7-C8,112.5
C6-C7-C11,121.3
C6-C7-C16,117.5
C8-C7-C11,86.9
C8-C7-C16,115.8
C11-C7-C16,98.7

CC(=O)[C@H]1CC[C@]23COCC[C@@H]2NCSC[C@]13N:

bond,length (Å)
C1-C2,1.502
C2=O3,1.214
C2-C4,1.520
C4-C5,1.533
C5-C6,1.526
C6-C7,1.530
C7-C8,1.539
C8-O9,1.416
O9-C10,1.412
C10-C11,1.518
C11-C12,1.527
C12-N13,1.462
N13-C14,1.443
C14-S15,1.818
S15-C16,1.808
C16-C17,1.540
C17-N18,1.460
C17-C4,1.579
C12-C7,1.544
C17-C7,1.571

angle,value (degrees)
C1-C2-O3,122.1
C1-C2-C4,116.7
O3-C2-C4,121.2
C2-C4-C5,113.5
C2-C4-C17,111.0
C5-C4-C17,106.8
C4-C5-C6,105.1
C5-C6-C7,104.1
C6-C7-C8,109.4
C6-C7-C12,112.7
C6-C7-C17,103.0
C8-C7-C12,106.1
C8-C7-C17,109.5
C12-C7-C17,116.0